**Proton affinities, calculated (gas phase, 298.15 K, from a machine-learned potential, ±1.9 kJ/mol)**

CN(C)CSCC=O:

ion formed,atom,proton affinity (kJ/mol)
C[NH+](C)CSCC=O,N,977

CN(C)CSCCF:

ion formed,atom,proton affinity (kJ/mol)
C[NH+](C)CSCCF,N,977

CN(C)CSCCN:

ion formed,atom,proton affinity (kJ/mol)
C[NH+](C)CSCCN,N,1012

CN(C)CSCCl:

ion formed,atom,proton affinity (kJ/mol)
C[NH+](C)CSCCl,N,948

CN(C)CSCF:

ion formed,atom,proton affinity (kJ/mol)
C[NH+](C)CSCF,N,949

CN(C)CSCN:

ion formed,atom,proton affinity (kJ/mol)
C[NH+](C)CSCN,N,988
CN(C)CSC[NH3+],N,961

CN(C)CSCO:

ion formed,atom,proton affinity (kJ/mol)
C[NH+](C)CSCO,N,960

CN(C)CSCc1ccccc1:

ion formed,atom,proton affinity (kJ/mol)
C[NH+](C)CSCc1ccccc1,N,982

COC(=O)CSCBr:

ion formed,atom,proton affinity (kJ/mol)
COC(=[OH+])CSCBr,O,843
COC(=O)C[SH+]CBr,S,810
C[OH+]C(=O)CSCBr,O,768

COC(=O)CSCC(=O)O:

ion formed,atom,proton affinity (kJ/mol)
COC(=[OH+])CSCC(=O)O,O,891
COC(=O)CSCC(O)=[OH+],O,866
COC(=O)C[SH+]CC(=O)O,S,831

COC(=O)CSCC(=O)OC:

ion formed,atom,proton affinity (kJ/mol)
COC(=O)CSCC(=[OH+])OC,O,906
COC(=O)C[SH+]CC(=O)OC,S,831

COC(=O)CSCC(C)(C)C:

ion formed,atom,proton affinity (kJ/mol)
COC(=O)C[SH+]CC(C)(C)C,S,865
COC(=[OH+])CSCC(C)(C)C,O,861
C[OH+]C(=O)CSCC(C)(C)C,O,784